Computed isomers (isolated molecules, 298.15 K):

**C14H20N2O2S (±0.3 kcal/mol)**

{"isomer": "CN(C)c1ccc(NC(=O)[C@@H]2CCC[C@H](O)S2)cc1", "relative_enthalpy_kcal_per_mol": 0.0}
{"isomer": "CN(C)c1ccc(NC(=O)[C@@H]2CCC[C@@H](O)S2)cc1", "relative_enthalpy_kcal_per_mol": 0.1}

**C5H8OS2 (±0.18 kcal/mol)**

{"isomer": "C[S@@](=O)C1=C[C@@H](S)C1", "relative_enthalpy_kcal_per_mol": 0.0}
{"isomer": "C[S@@](=O)C1=C[C@H](S)C1", "relative_enthalpy_kcal_per_mol": 0.1}

**C6H10Si (±0.17 kcal/mol)**

{"isomer": "C#CC/C(C)=C/[SiH3]", "relative_enthalpy_kcal_per_mol": 0.0}
{"isomer": "C#CC/C(C)=C\\[SiH3]", "relative_enthalpy_kcal_per_mol": 0.7}

**C13H18O2 (±0.7 kcal/mol)**

{"isomer": "COC(=O)CC(C)(C)c1cccc(C)c1", "relative_enthalpy_kcal_per_mol": 0.0}
{"isomer": "OCc1ccc2c(c1)CC[C@@H](CO)CC2", "relative_enthalpy_kcal_per_mol": 11.8}
{"isomer": "CC(=O)c1ccc(CO)c(C(C)(C)C)c1", "relative_enthalpy_kcal_per_mol": 12.8}
{"isomer": "CC1(C)C[C@@H](COc2ccccc2)CO1", "relative_enthalpy_kcal_per_mol": 20.9}
{"isomer": "CCOc1ccc2c(c1)COCCCC2", "relative_enthalpy_kcal_per_mol": 27.9}
{"isomer": "C#C[C@@]12C[C@]1(O)[C@@H](C(C)=O)CCC[C@@H]2C", "relative_enthalpy_kcal_per_mol": 67.4}

**C13H19F3N2OS (±0.3 kcal/mol)**

{"isomer": "FC(F)(F)O[C@@H]1CCC[C@H](S)CC[C@H]1Nc1cc[nH]c1", "relative_enthalpy_kcal_per_mol": 0.0}
{"isomer": "FC(F)(F)O[C@@H]1CCC[C@@H](S)CC[C@@H]1Nc1cc[nH]c1", "relative_enthalpy_kcal_per_mol": 0.2}
{"isomer": "FC(F)(F)O[C@@H]1CCC[C@@H](S)CC[C@H]1Nc1cc[nH]c1", "relative_enthalpy_kcal_per_mol": 0.9}
{"isomer": "FC(F)(F)O[C@@H]1CCC[C@H](S)CC[C@@H]1Nc1cc[nH]c1", "relative_enthalpy_kcal_per_mol": 1.7}

**C8H12O4 (±0.2 kcal/mol)**

{"isomer": "C=C[C@@H](OC/C=C\\CO)C(=O)O", "relative_enthalpy_kcal_per_mol": 0.0}
{"isomer": "C=C[C@@H](OC/C=C/CO)C(=O)O", "relative_enthalpy_kcal_per_mol": 0.0}